## Enthalpies of homolysis (computed, isolated molecules, 298.15 K, from a machine-learned potential, ±1.9 kJ/mol)

### ONc1ccccn1

bond	radicals formed	enthalpy of homolysis (kJ/mol)
N-O	hydroxyl radical ([OH]) + [NH]c1ccccn1	224.1
O-H	[O]Nc1ccccn1 + hydrogen atom ([H])	300.9
N-H	O[N]c1ccccn1 + hydrogen atom ([H])	315.7
C-N	[NH]O + [c]1ccccn1	354.6
C-H	ONc1ccc[c]n1 + hydrogen atom ([H])	451.2
C-H	ONc1c[c]ccn1 + hydrogen atom ([H])	469.2
C-H	ONc1[c]cccn1 + hydrogen atom ([H])	477.9
C-H	ONc1cc[c]cn1 + hydrogen atom ([H])	478.9

### C#CC1CC1N

bond	radicals formed	enthalpy of homolysis (kJ/mol)
N-H	C#CC1CC1[NH] + hydrogen atom ([H])	406.6
C-N	C#CC1[CH]C1 + amino radical ([NH2])	408.4
C-H	C#CC1C[C]1N + hydrogen atom ([H])	418.2
C-H	C#C[C]1CC1N + hydrogen atom ([H])	420.6
C-H	C#CC1[CH]C1N + hydrogen atom ([H])	455.0
C-H	[C]#CC1CC1N + hydrogen atom ([H])	545.4
C-C	[C]#C + NC1[CH]C1	566.3

### C1CN=NC1

bond	radicals formed	enthalpy of homolysis (kJ/mol)
C-H	[CH]1CCN=N1 + hydrogen atom ([H])	358.9
C-H	[CH]1CN=NC1 + hydrogen atom ([H])	410.4

### CC(=O)CC(C)=CS

bond	radicals formed	enthalpy of homolysis (kJ/mol)
C-C	acetyl radical (C[C]=O) + [CH2]C(C)=CS	282.5
S-H	CC(=O)CC(C)=C[S] + hydrogen atom ([H])	325.9
C-H	CC(=O)[CH]C(C)=CS + hydrogen atom ([H])	337.5
C-C	methyl radical ([CH3]) + CC(=CS)C[C]=O	355.8
C-H	[CH2]C(=CS)CC(C)=O + hydrogen atom ([H])	357.2
C-S	[CH]=C(C)CC(C)=O + sulfanyl radical ([SH])	369.0
C-C	[CH2]C(C)=O + C[C]=CS	392.4
C-H	[CH2]C(=O)CC(C)=CS + hydrogen atom ([H])	402.4
C-C	CC(=O)C[C]=CS + methyl radical ([CH3])	417.3
C-H	CC(=O)CC(C)=[C]S + hydrogen atom ([H])	439.6

### CC(=O)C1CCOCC1

bond	radicals formed	enthalpy of homolysis (kJ/mol)
C-C	acetyl radical (C[C]=O) + [CH]1CCOCC1	343.4
C-C	methyl radical ([CH3]) + O=[C]C1CCOCC1	352.0
C-H	CC(=O)[C]1CCOCC1 + hydrogen atom ([H])	370.8
C-H	CC(=O)C1C[CH]OCC1 + hydrogen atom ([H])	401.0
C-H	[CH2]C(=O)C1CCOCC1 + hydrogen atom ([H])	401.9
C-H	CC(=O)C1[CH]COCC1 + hydrogen atom ([H])	419.7

### c1ccc2scnc2c1

bond	radicals formed	enthalpy of homolysis (kJ/mol)
C-H	[c]1nc2ccccc2s1 + hydrogen atom ([H])	461.9
C-H	[c]1ccc2ncsc2c1 + hydrogen atom ([H])	473.5
C-H	[c]1ccc2scnc2c1 + hydrogen atom ([H])	473.6
C-H	[c]1cccc2ncsc12 + hydrogen atom ([H])	474.2
C-H	[c]1cccc2scnc12 + hydrogen atom ([H])	479.3

### CC#CC(=O)CC=O

bond	radicals formed	enthalpy of homolysis (kJ/mol)
C-C	CC#C[C]=O + [CH2]C=O	308.4
C-C	[CH2]C(=O)C#CC + formyl radical ([CH]=O)	315.2
C-H	CC#CC(=O)[CH]C=O + hydrogen atom ([H])	373.5
C-H	CC#CC(=O)C[C]=O + hydrogen atom ([H])	374.5
C-H	[CH2]C#CC(=O)CC=O + hydrogen atom ([H])	378.5
C-C	[C]#CC + O=[C]CC=O	485.7
C-C	methyl radical ([CH3]) + [C]#CC(=O)CC=O	532.0

### ClCSCCl

bond	radicals formed	enthalpy of homolysis (kJ/mol)
C-S	[CH2]Cl + [S]CCl	304.6
C-Cl	chlorine atom ([Cl]) + [CH2]SCCl	322.9
C-H	Cl[CH]SCCl + hydrogen atom ([H])	393.6